Heats of reaction (calculated, gas phase, 298.15 K, ±0.016 to 0.03 eV)

reaction	type	ΔH (eV)
C[Si](C)(C)C(Cl)Cl + Cl -> C[Si](C)(C)CCl + ClCl	reverse of the chlorination of a saturated carbon	1.172
C[Si](C)(CCl)CCl + Cl -> C[Si](C)(C)CCl + ClCl	reverse of the chlorination of a saturated carbon	1.104
C[Si](C)(C)CO + Cl -> C[Si](C)(C)CCl + O	reverse of the exchange of chlorine for hydroxyl	-0.443
ClC(Cl)Cl + Cl -> ClCCl + ClCl	reverse of the chlorination of a saturated carbon	1.020
OCCl + Cl -> ClCCl + O	reverse of the exchange of chlorine for hydroxyl	0.006
CC(F)(F)F + CCl -> FC(F)(F)CCl + C	reverse of the exchange of groups with methane	0.106
FC(F)(F)C(Cl)Cl + Cl -> FC(F)(F)CCl + ClCl	reverse of the chlorination of a saturated carbon	0.963
CCCl + FC(F)F -> FC(F)(F)CCl + C	reverse of the exchange of groups with methane	-0.164
OCC(F)(F)F + Cl -> FC(F)(F)CCl + O	reverse of the exchange of chlorine for hydroxyl	-0.134
OC[SiH3] + Cl -> [SiH3]CCl + O	reverse of the exchange of chlorine for hydroxyl	-0.398
[SiH3]C(Cl)Cl + Cl -> [SiH3]CCl + ClCl	reverse of the chlorination of a saturated carbon	1.096
NCCC1CC1 + Br -> BrCCC1CC1 + N	reverse of the exchange of bromine for amino	-0.258
ClC(Br)CC1CC1 + Cl -> BrCCC1CC1 + ClCl	reverse of the chlorination of a saturated carbon	1.175
ClCCC1CC1 + Br -> BrCCC1CC1 + Cl	reverse of the exchange of bromine for chlorine	-0.094
ClC(CBr)C1CC1 + Cl -> BrCCC1CC1 + ClCl	reverse of the chlorination of a saturated carbon	1.316
CBr + CCC1CC1 -> BrCCC1CC1 + C	reverse of the exchange of groups with methane	-0.200
CC(C)CCBr -> BrCCC1CC1 + [H][H]	reverse of the opening of the three-membered ring with hydrogen	1.630
CC1CC1 + CCBr -> BrCCC1CC1 + C	reverse of the exchange of groups with methane	-0.136
CCCCCBr -> BrCCC1CC1 + [H][H]	reverse of the opening of the three-membered ring with hydrogen	1.563
O=[N+]([O-])c1csc(CCBr)c1 + O -> BrCCc1cccs1 + O[N+](=O)[O-]	reverse of the nitration of the aromatic ring with nitric acid	1.241
ClC(Br)Cc1cccs1 + Cl -> BrCCc1cccs1 + ClCl	reverse of the chlorination of a saturated carbon	1.143
CBr + CCc1cccs1 -> BrCCc1cccs1 + C	reverse of the exchange of groups with methane	-0.182
C=Cc1cccs1 + Br -> BrCCc1cccs1	reverse of the loss of hydrogen bromide	-0.598
CCBr + Cc1cccs1 -> BrCCc1cccs1 + C	reverse of the exchange of groups with methane	-0.108
NCCc1cccs1 + Br -> BrCCc1cccs1 + N	reverse of the exchange of bromine for amino	-0.195
O=[N+]([O-])c1ccsc1CCBr + O -> BrCCc1cccs1 + O[N+](=O)[O-]	reverse of the nitration of the aromatic ring with nitric acid	1.277
ClC(CBr)c1cccs1 + Cl -> BrCCc1cccs1 + ClCl	reverse of the chlorination of a saturated carbon	1.231
C=Cc1ccncc1 + Br -> BrCCc1ccncc1	reverse of the loss of hydrogen bromide	-0.648
NCCc1ccncc1 + Br -> BrCCc1ccncc1 + N	reverse of the exchange of bromine for amino	-0.195
ClCCc1ccncc1 + Br -> BrCCc1ccncc1 + Cl	reverse of the exchange of bromine for chlorine	-0.093
O=[N+]([O-])c1cc(CCBr)ccn1 + O -> BrCCc1ccncc1 + O[N+](=O)[O-]	reverse of the nitration of the aromatic ring with nitric acid	1.247
CBr + CCc1ccncc1 -> BrCCc1ccncc1 + C	reverse of the exchange of groups with methane	-0.167
CCBr + Cc1ccncc1 -> BrCCc1ccncc1 + C	reverse of the exchange of groups with methane	-0.088
ClC(Br)Cc1ccncc1 + Cl -> BrCCc1ccncc1 + ClCl	reverse of the chlorination of a saturated carbon	1.136
ClC(CBr)c1ccncc1 + Cl -> BrCCc1ccncc1 + ClCl	reverse of the chlorination of a saturated carbon	1.220
C#CC(C)Cl + Cl -> C#CCC + ClCl	reverse of the chlorination of a saturated carbon	1.170
C#C + CCC -> C#CCC + C	reverse of the exchange of groups with methane	-0.310
C=CCC -> C#CCC + [H][H]	reverse of the hydrogenation of the C#C bond to C=C	1.725
C#CCCCl + Cl -> C#CCC + ClCl	reverse of the chlorination of a saturated carbon	1.214
C#CC(Cl)CC#N + Cl -> C#CCCC#N + ClCl	reverse of the chlorination of a saturated carbon	1.064
C#CCCC(N)=O -> C#CCCC#N + O	reverse of the addition of water to the C≡N bond	0.781
C#CCC + CC#N -> C#CCCC#N + C	reverse of the exchange of groups with methane	-0.035
C=CCCC#N -> C#CCCC#N + [H][H]	reverse of the hydrogenation of the C#C bond to C=C	1.772
C#C + CCCC#N -> C#CCCC#N + C	reverse of the exchange of groups with methane	-0.237
C#CCC(Cl)C#N + Cl -> C#CCCC#N + ClCl	reverse of the chlorination of a saturated carbon	0.994
C#CCCC(C)(O)OC -> C#CCCC(C)=O + CO	reverse of the addition of methanol to the carbonyl group	0.408
C#CCCC=O + CC -> C#CCCC(C)=O + C	reverse of the exchange of groups with methane	-0.437
C#CCCC(C)(O)C#N -> C#CCCC(C)=O + C#N	reverse of the addition of hydrogen cyanide to the carbonyl group	0.491
C#CCCC(C)=NC + O -> C#CCCC(C)=O + CN	reverse of the imine formation with methylamine	0.017
C#CCCC(C)=NO + O -> C#CCCC(C)=O + NO	reverse of the oxime formation	0.452
C#C + CCCC(C)=O -> C#CCCC(C)=O + C	reverse of the exchange of groups with methane	-0.313
C#CCCC(C)O -> C#CCCC(C)=O + [H][H]	reverse of the hydrogenation of the C=O bond	0.601
C#CC(Cl)CC(C)=O + Cl -> C#CCCC(C)=O + ClCl	reverse of the chlorination of a saturated carbon	1.124
C#CCCCC + CC -> C#CCCC(C)C + C	reverse of the exchange of groups with methane	-0.181
C#CCCC(C)CCl + Cl -> C#CCCC(C)C + ClCl	reverse of the chlorination of a saturated carbon	1.252
C#CCC(Cl)C(C)C + Cl -> C#CCCC(C)C + ClCl	reverse of the chlorination of a saturated carbon	1.348
C=CCCC(C)C -> C#CCCC(C)C + [H][H]	reverse of the hydrogenation of the C#C bond to C=C	1.717
C#CCCC + CCC -> C#CCCC(C)C + C	reverse of the exchange of groups with methane	-0.182
C#CCC=C + Br -> C#CCCCBr	reverse of the loss of hydrogen bromide	-0.779
C#CCCC(Cl)Br + Cl -> C#CCCCBr + ClCl	reverse of the chlorination of a saturated carbon	1.151
C#CCCCN + Br -> C#CCCCBr + N	reverse of the exchange of bromine for amino	-0.256
C#CCCCCl + Br -> C#CCCCBr + Cl	reverse of the exchange of bromine for chlorine	-0.094
C#CCC(Cl)CBr + Cl -> C#CCCCBr + ClCl	reverse of the chlorination of a saturated carbon	1.265
C=CCCCBr -> C#CCCCBr + [H][H]	reverse of the hydrogenation of the C#C bond to C=C	1.733
C#CCCC + CBr -> C#CCCCBr + C	reverse of the exchange of groups with methane	-0.205
C#C + CCCCBr -> C#CCCCBr + C	reverse of the exchange of groups with methane	-0.328